Conformers, computed (isolated molecules, atoms numbered as in the SMILES, hydrogens last, from a machine-learned potential, ±0.4 kJ/mol)

CS[C@H]1NCN[C@H]2CC[C@]21CC[C@@H]1CCCCC[C@]1(N)[Si](C)(C)C

conformer: shape | ΔE (kJ/mol)
1: C1-S2-C3-N4 -63°; C9-C10-C11-C12 -50°; C10-C11-C12-C13 -175°; C11-C12-C13-C14 -70°; C18-C19-N20-H53 -55° | 0.0
2: C1-S2-C3-N4 58°; C9-C10-C11-C12 60°; C10-C11-C12-C13 177°; C11-C12-C13-C14 -77°; C18-C19-N20-H53 -61° | 1.9
3: C1-S2-C3-N4 76°; C9-C10-C11-C12 72°; C10-C11-C12-C13 -168°; C11-C12-C13-C14 -60°; C18-C19-N20-H53 -177° | 3.4
4: C1-S2-C3-N4 157°; C9-C10-C11-C12 71°; C10-C11-C12-C13 -156°; C11-C12-C13-C14 -65°; C18-C19-N20-H53 172° | 4.8
5: C1-S2-C3-N4 65°; C9-C10-C11-C12 55°; C10-C11-C12-C13 -171°; C11-C12-C13-C14 50°; C18-C19-N20-H53 174° | 8.2

C#C[C@H]1CCN(C(N)=O)C(=O)C1

1: C5-N6-C7-N8 178°; N6-C7-N8-H19 176°; hydrogen bond N8-H···O11 1.82 Å | 0.0
2: C5-N6-C7-N8 -180°; N6-C7-N8-H19 -179°; hydrogen bond N8-H···O11 1.84 Å | 6.4
3: C5-N6-C7-N8 180°; N6-C7-N8-H19 1°; hydrogen bond N8-H···O11 1.85 Å | 6.4

CSc1cc2ccc(N)cc2o1

1: C1-S2-C3-C4 122°; C7-C8-N9-H19 156° | 0.0
2: C1-S2-C3-C4 179°; C7-C8-N9-H19 156° | 7.9